Geometry and vibrations of FC(F)c1c(C(F)(F)F)ccc2c1CCNCC2, C12H12F5N, computed (gas phase, Å, at the energy minimum):

30
C12H12F5N
F 1.7774 0.9197 2.2004
C 0.5239 0.5054 2.5442
F -0.1913 1.6242 2.8490
C -0.1112 -0.2411 1.3982
C -0.5816 -1.5488 1.5925
C -0.5041 -2.2209 2.9373
F -1.0546 -3.4346 2.9262
F 0.7641 -2.3740 3.3534
F -1.1376 -1.5152 3.8877
C -1.1374 -2.2564 0.5386
C -1.2211 -1.6648 -0.7126
C -0.7672 -0.3696 -0.9285
C -0.2135 0.3612 0.1368
C 0.2754 1.7621 -0.1356
C 1.4893 1.8109 -1.0814
N 1.2136 1.7125 -2.5049
C 0.5381 0.5036 -2.9376
C -0.8382 0.2138 -2.3135
H 0.6198 -0.0734 3.4538
H -1.4961 -3.2616 0.6931
H -1.6478 -2.2210 -1.5363
H 0.5330 2.2679 0.7868
H -0.5389 2.3369 -0.5863
H 2.0103 2.7545 -0.9213
H 2.1854 1.0141 -0.8108
H 0.6838 2.5215 -2.8029
H 1.2003 -0.3436 -2.7420
H 0.4180 0.5719 -4.0191
H -1.4242 1.1374 -2.3100
H -1.3676 -0.4923 -2.9549

Harmonic vibrations (cm^-1): 43, 55, 81, 101, 121, 152, 165, 171, 237, 266, 270, 300, 328, 339, 364, 389, 436, 445, 480, 517, 540, 557, 571, 600, 619, 662, 682, 699, 750, 753, 806, 825, 854, 875, 880, 948, 981, 988, 997, 1035, 1055, 1082, 1098, 1115, 1146, 1167, 1179, 1195, 1205, 1211, 1232, 1246, 1266, 1309, 1323, 1348, 1352, 1360, 1376, 1378, 1386, 1406, 1454, 1466, 1483, 1485, 1493, 1506, 1516, 1534, 1635, 1649, 3024, 3030, 3032, 3042, 3081, 3086, 3094, 3171, 3184, 3188, 3229, 3522
Zero-point energy: 6.275 eV
Entropy at 298.15 K (vibrations below 60 cm^-1 counted as 60): 514.3 J/(mol K)
Rotational constants (GHz): 0.709, 0.300, 0.237